Calculated reaction enthalpies from bond strengths (gas phase, 298.15 K, bond dissociation enthalpies in kJ/mol, ±2 kJ/mol):

CC(=O)c1cc(S)cc(C(=O)O)c1 + C (methane) → CC (ethane) + O=Cc1cc(S)cc(C(=O)O)c1; broken C-C in CC(=O)c1cc(S)cc(C(=O)O)c1 360.2, C-H in C (methane) 438.0; formed C-C in CC (ethane) 376.5, C-H in O=Cc1cc(S)cc(C(=O)O)c1 382.9; ΔH 798.2 - 759.4 = 38.8 kJ/mol